Computed conformers (isolated molecules, atoms numbered as in the SMILES, hydrogens last, machine-learned potential, ±0.4 kJ/mol)

**c1ccc2cc(CO[C@@H]3C[C@@H]4CNCN[C@@]45C[C@@H]5N3)ncc2c1**

| conformer | shape | energy above the lowest (kJ/mol) |
| --- | --- | --- |
| 1 | C5-C6-C7-O8 6°; C6-C7-O8-C9 -151°; C7-O8-C9-C10 75° | 0.00 |
| 2 | C5-C6-C7-O8 50°; C6-C7-O8-C9 81°; C7-O8-C9-C10 71° | 8.85 |
| 3 | C5-C6-C7-O8 74°; C6-C7-O8-C9 68°; C7-O8-C9-C10 51°; hydrogen bond N15-H···N20 2.22 Å | 9.08 |
| 4 | C5-C6-C7-O8 115°; C6-C7-O8-C9 160°; C7-O8-C9-C10 -79°; hydrogen bond N15-H···O8 1.96 Å | 9.61 |
| 5 | C5-C6-C7-O8 12°; C6-C7-O8-C9 -159°; C7-O8-C9-C10 -174° | 12.12 |

**c1ccc2cc(CO[C@@H]3CCCN[C@H]4NCCC[C@@H]43)ccc2c1**

| conformer | shape | energy above the lowest (kJ/mol) |
| --- | --- | --- |
| 1 | C5-C6-C7-O8 127°; C6-C7-O8-C9 -61°; C7-O8-C9-C10 -66°; N13 on C14 equatorial; C9 on C19 equatorial | 0.00 |
| 2 | C5-C6-C7-O8 116°; C6-C7-O8-C9 -78°; C7-O8-C9-C10 -90°; N13 on C14 equatorial; C9 on C19 equatorial | 0.64 |
| 3 | C5-C6-C7-O8 131°; C6-C7-O8-C9 -176°; C7-O8-C9-C10 -66°; N13 on C14 equatorial; C9 on C19 equatorial | 2.31 |
| 4 | C5-C6-C7-O8 54°; C6-C7-O8-C9 69°; C7-O8-C9-C10 -107°; N13 on C14 equatorial; C9 on C19 equatorial | 8.22 |
| 5 | C5-C6-C7-O8 57°; C6-C7-O8-C9 78°; C7-O8-C9-C10 -87°; N13 on C14 equatorial; C9 on C19 equatorial | 11.55 |